Bond dissociation enthalpies, calculated (isolated molecules, 298.15 K, from a machine-learned potential, ±2 kJ/mol):

**O=C1CCC(Br)CC1Cc1ccccc1**

bond	radicals formed	bond dissociation enthalpy (kJ/mol)
C-C	O=C1[CH]CC(Br)CC1 + benzyl radical, [CH2]c1ccccc1	296
C-Br	O=C1CC[CH]CC1Cc1ccccc1 + bromine atom, [Br]	301
C-H	O=C1CCC(Br)C[C]1Cc1ccccc1 + hydrogen atom, [H]	370
C-H	O=C1CCC(Br)CC1[CH]c1ccccc1 + hydrogen atom, [H]	370
C-H	O=C1[CH]CC(Br)CC1Cc1ccccc1 + hydrogen atom, [H]	387
C-H	O=C1C[CH]C(Br)CC1Cc1ccccc1 + hydrogen atom, [H]	401
C-H	O=C1CCC(Br)[CH]C1Cc1ccccc1 + hydrogen atom, [H]	404
C-H	O=C1CC[C](Br)CC1Cc1ccccc1 + hydrogen atom, [H]	411
C-C	[CH2]C1CC(Br)CCC1=O + phenyl radical, [c]1ccccc1	434
C-H	O=C1CCC(Br)CC1Cc1[c]cccc1 + hydrogen atom, [H]	471
C-H	O=C1CCC(Br)CC1Cc1c[c]ccc1 + hydrogen atom, [H]	471
C-H	O=C1CCC(Br)CC1Cc1cc[c]cc1 + hydrogen atom, [H]	473

**O=C1CCC(Br)CC1Cl**

bond	radicals formed	bond dissociation enthalpy (kJ/mol)
C-Br	O=C1CC[CH]CC1Cl + bromine atom, [Br]	297
C-Cl	O=C1[CH]CC(Br)CC1 + chlorine atom, [Cl]	313
C-H	O=C1CCC(Br)C[C]1Cl + hydrogen atom, [H]	369
C-H	O=C1[CH]CC(Br)CC1Cl + hydrogen atom, [H]	387
C-H	O=C1C[CH]C(Br)CC1Cl + hydrogen atom, [H]	405
C-H	O=C1CCC(Br)[CH]C1Cl + hydrogen atom, [H]	407
C-H	O=C1CC[C](Br)CC1Cl + hydrogen atom, [H]	411

**O=C1CCC(Br)CC1O**

bond	radicals formed	bond dissociation enthalpy (kJ/mol)
C-Br	O=C1CC[CH]CC1O + bromine atom, [Br]	297
C-H	O=C1CCC(Br)C[C]1O + hydrogen atom, [H]	330
C-O	O=C1[CH]CC(Br)CC1 + hydroxyl radical, [OH]	377
C-H	O=C1[CH]CC(Br)CC1O + hydrogen atom, [H]	393
C-H	O=C1C[CH]C(Br)CC1O + hydrogen atom, [H]	403
C-H	O=C1CCC(Br)[CH]C1O + hydrogen atom, [H]	407
C-H	O=C1CC[C](Br)CC1O + hydrogen atom, [H]	410
O-H	[O]C1CC(Br)CCC1=O + hydrogen atom, [H]	453

**O=C1CCC(Br)CC1S**

bond	radicals formed	bond dissociation enthalpy (kJ/mol)
C-S	O=C1[CH]CC(Br)CC1 + sulfanyl radical, [SH]	278
C-Br	O=C1CC[CH]CC1S + bromine atom, [Br]	299
C-H	O=C1CCC(Br)C[C]1S + hydrogen atom, [H]	336
S-H	O=C1CCC(Br)CC1[S] + hydrogen atom, [H]	369
C-H	O=C1[CH]CC(Br)CC1S + hydrogen atom, [H]	387
C-H	O=C1CCC(Br)[CH]C1S + hydrogen atom, [H]	400
C-H	O=C1C[CH]C(Br)CC1S + hydrogen atom, [H]	402
C-H	O=C1CC[C](Br)CC1S + hydrogen atom, [H]	411

**O=C1CCC(Br)CC1[N+](=O)[O-]**

bond	radicals formed	bond dissociation enthalpy (kJ/mol)
C-N	O=C1[CH]CC(Br)CC1 + O=[N+][O-]	210
C-Br	O=C1CC[CH]CC1[N+](=O)[O-] + bromine atom, [Br]	297
C-H	O=C1[CH]CC(Br)CC1[N+](=O)[O-] + hydrogen atom, [H]	388
C-H	O=C1CCC(Br)C[C]1[N+](=O)[O-] + hydrogen atom, [H]	397
C-H	O=C1C[CH]C(Br)CC1[N+](=O)[O-] + hydrogen atom, [H]	404
C-H	O=C1CCC(Br)[CH]C1[N+](=O)[O-] + hydrogen atom, [H]	410
C-H	O=C1CC[C](Br)CC1[N+](=O)[O-] + hydrogen atom, [H]	413

**O=C1CCC(Br)CC1c1ccccc1**

bond	radicals formed	bond dissociation enthalpy (kJ/mol)
C-Br	O=C1CC[CH]CC1c1ccccc1 + bromine atom, [Br]	300
C-H	O=C1CCC(Br)C[C]1c1ccccc1 + hydrogen atom, [H]	353
C-H	O=C1[CH]CC(Br)CC1c1ccccc1 + hydrogen atom, [H]	388
C-C	O=C1[CH]CC(Br)CC1 + phenyl radical, [c]1ccccc1	393
C-H	O=C1CCC(Br)[CH]C1c1ccccc1 + hydrogen atom, [H]	402
C-H	O=C1CC[C](Br)CC1c1ccccc1 + hydrogen atom, [H]	410
C-H	O=C1C[CH]C(Br)CC1c1ccccc1 + hydrogen atom, [H]	411
C-H	O=C1CCC(Br)CC1c1[c]cccc1 + hydrogen atom, [H]	471
C-H	O=C1CCC(Br)CC1c1c[c]ccc1 + hydrogen atom, [H]	471
C-H	O=C1CCC(Br)CC1c1cc[c]cc1 + hydrogen atom, [H]	472